Distorted molecules: calculated positions (bohr), displacements from the relaxed shape (bohr), forces (hartree/bohr, ±0.00018) and work on the way back, half of force times distance (hartree); atoms in the order of the SMILES, hydrogens last

# O=C/C=C/OCc1cccs1

| atom | x (bohr) | y (bohr) | z (bohr) | dx (bohr) | dy (bohr) | dz (bohr) | Fx (hartree/bohr) | Fy (hartree/bohr) | Fz (hartree/bohr) | work (hartree) |
| --- | --- | --- | --- | --- | --- | --- | --- | --- | --- | --- |
| O1 | -9.141 | 3.001 | -2.218 | -0.181 | -0.123 | -0.043 | 0.1288 | 0.0407 | -0.0218 | 0.0137 |
| C2 | -6.519 | 3.696 | -2.548 | 0.215 | 0.081 | -0.126 | -0.2138 | -0.0369 | 0.0137 | 0.0253 |
| C3 | -4.835 | 2.276 | -1.403 | -0.152 | 0.162 | -0.038 | 0.1376 | -0.0451 | 0.0375 | 0.0148 |
| C4 | -2.191 | 2.948 | -1.690 | 0.110 | 0.053 | 0.086 | -0.0927 | -0.0442 | 0.0161 | 0.0056 |
| O5 | -0.300 | 1.661 | -0.825 | -0.153 | -0.177 | 0.168 | 0.0480 | 0.0885 | -0.0601 | 0.0166 |
| C6 | -0.192 | -0.432 | 0.451 | 0.215 | -0.016 | -0.037 | -0.1626 | -0.0444 | 0.0814 | 0.0186 |
| C7 | 2.208 | -1.233 | 1.101 | 0.061 | 0.093 | -0.106 | 0.0150 | -0.0295 | -0.0262 | -0.0005 |
| C8 | 3.155 | -3.228 | -0.121 | -0.239 | 0.160 | -0.396 | 0.1501 | 0.0309 | 0.1204 | 0.0393 |
| C9 | 5.883 | -3.694 | 1.328 | 0.064 | 0.031 | -0.050 | -0.0537 | -0.0271 | -0.0703 | 0.0004 |
| C10 | 6.192 | -1.855 | 3.018 | -0.166 | 0.045 | -0.103 | 0.1613 | -0.0586 | 0.0369 | 0.0166 |
| S11 | 4.007 | 0.044 | 3.289 | 0.070 | -0.172 | -0.143 | -0.0792 | 0.1127 | 0.0439 | 0.0156 |
| H12 | -6.154 | 5.212 | -3.687 | -0.019 | -0.083 | -0.177 | 0.0104 | 0.0408 | -0.0279 | -0.0007 |
| H13 | -5.288 | 0.526 | -0.372 | -0.112 | 0.079 | -0.071 | -0.0034 | 0.0153 | -0.0058 | -0.0010 |
| H14 | -1.678 | 4.498 | -2.803 | 0.251 | -0.090 | 0.060 | 0.0102 | 0.0223 | -0.0113 | 0.0001 |
| H15 | -1.444 | -1.959 | -0.405 | -0.075 | -0.102 | 0.225 | 0.0230 | 0.0112 | -0.0008 | 0.0015 |
| H16 | -1.571 | -0.059 | 2.300 | -0.008 | -0.076 | 0.158 | 0.0349 | -0.0100 | -0.0288 | 0.0020 |
| H17 | 2.368 | -4.483 | -1.200 | -0.226 | 0.135 | -0.056 | -0.0455 | -0.0635 | -0.0664 | -0.0027 |
| H18 | 7.241 | -5.183 | 0.816 | 0.142 | 0.055 | -0.085 | -0.0099 | 0.0107 | 0.0046 | 0.0006 |
| H19 | 8.144 | -1.490 | 4.256 | 0.093 | 0.192 | 0.028 | -0.0586 | -0.0137 | -0.0352 | 0.0045 |

Sum of the work: 0.1704 hartree. Energy above the relaxed shape: 0.1839 hartree

# CC#CCC[C@@H](Cl)C(F)F

| atom | x (bohr) | y (bohr) | z (bohr) | dx (bohr) | dy (bohr) | dz (bohr) | Fx (hartree/bohr) | Fy (hartree/bohr) | Fz (hartree/bohr) | work (hartree) |
| --- | --- | --- | --- | --- | --- | --- | --- | --- | --- | --- |
| C1 | -5.051 | 3.229 | -3.023 | 0.000 | 0.000 | 0.000 | 0.0003 | 0.0001 | -0.0002 | 0.0000 |
| C2 | -3.024 | 1.369 | -2.812 | 0.000 | 0.000 | 0.000 | 0.0002 | -0.0001 | 0.0001 | 0.0000 |
| C3 | -1.354 | -0.175 | -2.661 | 0.000 | 0.000 | 0.000 | 0.0001 | -0.0001 | 0.0003 | 0.0000 |
| C4 | 0.709 | -1.992 | -2.365 | 0.000 | 0.000 | 0.000 | -0.0003 | -0.0001 | 0.0001 | 0.0000 |
| C5 | 2.503 | -1.253 | -0.222 | 0.000 | 0.000 | 0.000 | 0.0001 | 0.0006 | -0.0006 | 0.0000 |
| C6 | 1.194 | -1.086 | 2.320 | 0.000 | 0.000 | 0.000 | 0.0025 | 0.0079 | -0.0017 | 0.0000 |
| Cl7 | 0.044 | -4.114 | 3.269 | 0.000 | 0.000 | 0.000 | 0.0010 | 0.0006 | 0.0010 | 0.0000 |
| C8 | 2.958 | -0.166 | 4.375 | 0.000 | 0.000 | 0.000 | 0.0095 | 0.0382 | -0.0042 | 0.0000 |
| F9 | 1.690 | 0.178 | 6.565 | 0.000 | 0.000 | 0.000 | 0.0071 | 0.0041 | -0.0098 | 0.0000 |
| F10 | 3.996 | 2.353 | 3.623 | 0.094 | 0.229 | -0.068 | -0.0236 | -0.0574 | 0.0166 | 0.0082 |
| H11 | -5.096 | 4.046 | -4.910 | 0.000 | 0.000 | 0.000 | 0.0000 | 0.0000 | -0.0001 | 0.0000 |
| H12 | -4.779 | 4.755 | -1.672 | 0.000 | 0.000 | 0.000 | -0.0001 | 0.0001 | 0.0001 | 0.0000 |
| H13 | -6.878 | 2.361 | -2.654 | 0.000 | 0.000 | 0.000 | -0.0003 | -0.0002 | 0.0001 | 0.0000 |
| H14 | -0.067 | -3.866 | -2.005 | 0.000 | 0.000 | 0.000 | -0.0001 | -0.0002 | -0.0001 | 0.0000 |
| H15 | 1.784 | -2.109 | -4.117 | 0.000 | 0.000 | 0.000 | 0.0000 | 0.0000 | -0.0001 | 0.0000 |
| H16 | 4.039 | -2.623 | -0.107 | 0.000 | 0.000 | 0.000 | 0.0002 | -0.0002 | 0.0000 | 0.0000 |
| H17 | 3.320 | 0.594 | -0.625 | 0.000 | 0.000 | 0.000 | 0.0000 | -0.0001 | 0.0005 | 0.0000 |
| H18 | -0.433 | 0.172 | 2.237 | 0.000 | 0.000 | 0.000 | 0.0003 | -0.0005 | -0.0002 | 0.0000 |
| H19 | 4.533 | -1.446 | 4.723 | 0.000 | 0.000 | 0.000 | 0.0030 | 0.0070 | -0.0018 | 0.0000 |

Sum of the work: 0.0082 hartree. Energy above the relaxed shape: 0.0094 hartree

# COC(=O)[C@H]1C=C[C@@H](Oc2ccccc2)C=C1

| atom | x (bohr) | y (bohr) | z (bohr) | dx (bohr) | dy (bohr) | dz (bohr) | Fx (hartree/bohr) | Fy (hartree/bohr) | Fz (hartree/bohr) | work (hartree) |
| --- | --- | --- | --- | --- | --- | --- | --- | --- | --- | --- |
| C1 | -2.545 | 10.107 | -1.270 | -0.021 | 0.084 | 0.044 | -0.0311 | -0.0685 | 0.0605 | 0.0012 |
| O2 | -2.897 | 7.392 | -1.745 | -0.157 | -0.013 | 0.222 | 0.0146 | 0.0134 | -0.0686 | 0.0088 |
| C3 | -3.530 | 5.723 | -0.057 | 0.005 | -0.195 | 0.015 | 0.0169 | 0.1774 | 0.1339 | 0.0163 |
| O4 | -3.764 | 6.660 | 2.157 | 0.296 | -0.033 | 0.158 | -0.0062 | -0.0470 | -0.0448 | 0.0037 |
| C5 | -3.702 | 3.240 | -0.681 | 0.040 | 0.060 | 0.244 | 0.0431 | 0.0274 | -0.1898 | 0.0215 |
| C6 | -1.339 | 2.425 | -2.200 | 0.004 | 0.135 | -0.051 | 0.0145 | -0.0538 | 0.0495 | 0.0049 |
| C7 | -0.255 | 0.122 | -1.549 | 0.017 | 0.047 | 0.066 | -0.0163 | 0.0346 | -0.0227 | 0.0001 |
| C8 | -1.126 | -1.961 | 0.181 | 0.209 | -0.204 | -0.081 | -0.0655 | 0.0877 | 0.0307 | 0.0170 |
| O9 | 0.652 | -2.541 | 2.088 | 0.094 | -0.057 | 0.031 | 0.0019 | -0.0214 | -0.0487 | 0.0001 |
| C10 | 2.280 | -4.297 | 1.025 | -0.091 | -0.138 | -0.294 | 0.0424 | 0.0751 | 0.2248 | 0.0402 |
| C11 | 4.233 | -4.848 | 2.920 | -0.005 | -0.199 | -0.198 | -0.0431 | 0.0450 | 0.0532 | 0.0096 |
| C12 | 6.132 | -6.506 | 2.930 | -0.031 | -0.166 | 0.344 | -0.0632 | -0.0243 | -0.1805 | 0.0280 |
| C13 | 6.442 | -7.674 | 0.368 | 0.183 | -0.108 | 0.111 | -0.1584 | 0.0943 | 0.0219 | 0.0184 |
| C14 | 4.250 | -7.063 | -1.435 | -0.152 | 0.009 | 0.088 | 0.1339 | -0.1041 | -0.0278 | 0.0119 |
| C15 | 2.281 | -5.484 | -0.985 | -0.173 | -0.117 | 0.032 | -0.0268 | -0.0485 | -0.1938 | -0.0021 |
| C16 | -3.230 | -0.488 | 1.626 | 0.241 | 0.183 | -0.128 | -0.0751 | -0.0276 | 0.0429 | 0.0143 |
| C17 | -4.489 | 1.815 | 1.164 | 0.070 | 0.282 | -0.059 | -0.0153 | -0.1837 | 0.1248 | 0.0301 |
| H18 | -4.278 | 10.850 | -0.636 | 0.075 | 0.084 | 0.109 | -0.0221 | 0.0133 | -0.0036 | 0.0005 |
| H19 | -1.727 | 10.810 | -2.802 | 0.129 | -0.149 | 0.207 | 0.0211 | 0.0285 | -0.0726 | 0.0083 |
| H20 | -1.285 | 10.394 | 0.220 | -0.095 | 0.132 | -0.008 | 0.0217 | -0.0032 | 0.0283 | 0.0014 |
| H21 | -4.835 | 3.359 | -2.461 | 0.393 | 0.155 | -0.087 | -0.0185 | -0.0067 | 0.0110 | 0.0046 |
| H22 | -0.614 | 3.784 | -3.568 | -0.123 | 0.247 | -0.045 | 0.0016 | -0.0090 | 0.0061 | 0.0013 |
| H23 | 1.416 | -0.424 | -2.380 | -0.053 | 0.036 | 0.165 | 0.0396 | -0.0019 | -0.0295 | 0.0035 |
| H24 | -1.880 | -3.596 | -0.863 | 0.121 | -0.128 | -0.167 | 0.0043 | 0.0044 | 0.0100 | 0.0009 |
| H25 | 4.038 | -3.793 | 4.769 | -0.098 | -0.113 | -0.142 | -0.0053 | -0.0062 | -0.0264 | -0.0025 |
| H26 | 7.510 | -6.577 | 4.082 | -0.088 | 0.121 | 0.089 | 0.0893 | -0.0076 | 0.0931 | 0.0002 |
| H27 | 7.787 | -8.840 | -0.109 | 0.025 | 0.043 | 0.049 | 0.0695 | -0.0608 | -0.0276 | 0.0011 |
| H28 | 4.567 | -8.184 | -3.526 | 0.116 | -0.179 | -0.187 | -0.0162 | 0.0385 | 0.0625 | 0.0102 |
| H29 | 1.247 | -5.016 | -2.810 | 0.193 | -0.008 | -0.357 | 0.0013 | -0.0073 | 0.0334 | 0.0058 |
| H30 | -4.294 | -1.715 | 3.276 | -0.174 | 0.082 | -0.056 | 0.0335 | 0.0303 | -0.0409 | 0.0005 |
| H31 | -6.174 | 2.057 | 2.355 | -0.078 | -0.166 | -0.024 | 0.0139 | 0.0116 | -0.0092 | 0.0014 |

Sum of the work: 0.2613 hartree. Energy above the relaxed shape: 0.2552 hartree